Bond dissociation enthalpies (computed, gas phase, 298.15 K, ±2 kJ/mol)

COC(N)C(=O)OCC1CC1

bond: radicals formed; bond dissociation enthalpy (kJ/mol)
- C-H: COC(N)C(=O)OCC1[CH]C1 + hydrogen atom, [H]; 456
- C-H: COC(N)C(=O)OC[C]1CC1 + hydrogen atom, [H]; 449
- N-H: COC([NH])C(=O)OCC1CC1 + hydrogen atom, [H]; 435
- C-C: [CH2]OC(=O)C(N)OC + [CH]1CC1; 417
- C-O: COC(N)[C]=O + [O]CC1CC1; 416
- C-H: [CH2]OC(N)C(=O)OCC1CC1 + hydrogen atom, [H]; 405
- C-H: COC(N)C(=O)O[CH]C1CC1 + hydrogen atom, [H]; 405
- C-O: COC(N)C([O])=O + [CH2]C1CC1; 370
- C-C: CO[CH]N + O=[C]OCC1CC1; 360
- C-O: methyl radical, [CH3] + NC([O])C(=O)OCC1CC1; 356
- C-H: CO[C](N)C(=O)OCC1CC1 + hydrogen atom, [H]; 345
- C-N: CO[CH]C(=O)OCC1CC1 + amino radical, [NH2]; 335
- C-O: methoxy radical, C[O] + N[CH]C(=O)OCC1CC1; 292

COC(N)C(=O)OCCN

- N-H: COC([NH])C(=O)OCCN + hydrogen atom, [H]; 440
- N-H: COC(N)C(=O)OCC[NH] + hydrogen atom, [H]; 423
- C-O: COC(N)[C]=O + NCC[O]; 415
- C-H: COC(N)C(=O)O[CH]CN + hydrogen atom, [H]; 414
- C-H: [CH2]OC(N)C(=O)OCCN + hydrogen atom, [H]; 405
- C-O: COC(N)C([O])=O + [CH2]CN; 383
- C-H: COC(N)C(=O)OC[CH]N + hydrogen atom, [H]; 376
- C-N: [CH2]COC(=O)C(N)OC + amino radical, [NH2]; 365
- C-C: CO[CH]N + NCCO[C]=O; 360
- C-O: methyl radical, [CH3] + NCCOC(=O)C(N)[O]; 359
- C-C: [CH2]OC(=O)C(N)OC + [CH2]N; 350
- C-H: CO[C](N)C(=O)OCCN + hydrogen atom, [H]; 348
- C-N: CO[CH]C(=O)OCCN + amino radical, [NH2]; 334
- C-O: methoxy radical, C[O] + N[CH]C(=O)OCCN; 291

COC(N)C(=O)OCCc1ccccc1

- C-H: COC(N)C(=O)OCCc1cc[c]cc1 + hydrogen atom, [H]; 472
- C-H: COC(N)C(=O)OCCc1c[c]ccc1 + hydrogen atom, [H]; 471
- C-H: COC(N)C(=O)OCCc1[c]cccc1 + hydrogen atom, [H]; 470
- C-C: [CH2]COC(=O)C(N)OC + phenyl radical, [c]1ccccc1; 438
- N-H: COC([NH])C(=O)OCCc1ccccc1 + hydrogen atom, [H]; 433
- C-O: COC(N)[C]=O + [O]CCc1ccccc1; 418
- C-H: COC(N)C(=O)O[CH]Cc1ccccc1 + hydrogen atom, [H]; 418
- C-H: [CH2]OC(N)C(=O)OCCc1ccccc1 + hydrogen atom, [H]; 404
- C-O: COC(N)C([O])=O + [CH2]Cc1ccccc1; 385
- C-H: COC(N)C(=O)OC[CH]c1ccccc1 + hydrogen atom, [H]; 376
- C-C: CO[CH]N + O=[C]OCCc1ccccc1; 362
- C-O: methyl radical, [CH3] + NC([O])C(=O)OCCc1ccccc1; 355
- C-H: CO[C](N)C(=O)OCCc1ccccc1 + hydrogen atom, [H]; 345
- C-N: CO[CH]C(=O)OCCc1ccccc1 + amino radical, [NH2]; 334
- C-C: [CH2]OC(=O)C(N)OC + benzyl radical, [CH2]c1ccccc1; 330
- C-O: methoxy radical, C[O] + N[CH]C(=O)OCCc1ccccc1; 291

COC(N)C(=O)OCF

- C-F: [CH2]OC(=O)C(N)OC + fluorine atom, [F]; 481
- N-H: COC([NH])C(=O)OCF + hydrogen atom, [H]; 435
- C-H: COC(N)C(=O)O[CH]F + hydrogen atom, [H]; 426
- C-H: [CH2]OC(N)C(=O)OCF + hydrogen atom, [H]; 406
- C-O: COC(N)C([O])=O + [CH2]F; 396
- C-O: COC(N)[C]=O + [O]CF; 391
- C-C: CO[CH]N + O=[C]OCF; 360
- C-O: methyl radical, [CH3] + NC([O])C(=O)OCF; 358
- C-H: CO[C](N)C(=O)OCF + hydrogen atom, [H]; 336
- C-N: CO[CH]C(=O)OCF + amino radical, [NH2]; 329
- C-O: methoxy radical, C[O] + N[CH]C(=O)OCF; 284